Isomers, computed (isolated molecules, 298.15 K, ±0.011 eV):

C10H12N5O4PS

isomer: relative enthalpy (eV)
CP(C)n1nnnc1S(=O)(=O)c1cccc(/C=N\O)c1O: 0.164
CP(C)n1nnnc1S(=O)(=O)c1cccc(/C=N/O)c1O: 0.000

C7H14N2O2

CN(C)/C(O)=C\C(=O)CCN: 0.767
CN(C)/C(O)=C/C(=O)CCN: 0.000

C8H15NO2

CN(C)C/C=C\C(=O)CCO: 0.084
CN(C)C/C=C/C(=O)CCO: 0.000

C17H21ClN2O3S

OCCc1c(Cl)c(CO[C@H]2CCC[C@H]3CCS[C@H]32)nc2oncc12: 0.150
OCCc1c(Cl)c(CO[C@H]2CCC[C@H]3CCS[C@@H]32)nc2oncc12: 0.085
OCCc1c(Cl)c(CO[C@H]2CCC[C@@H]3CCS[C@@H]32)nc2oncc12: 0.009
OCCc1c(Cl)c(CO[C@H]2CCC[C@@H]3CCS[C@H]32)nc2oncc12: 0.000